Interaction energies of dimethylamine, CNC and bromine, BrBr, N···Br (calculated, isolated molecules, molecules kept rigid in the shapes that they have in contact, zero with the same shapes far apart, ±0.4 kJ/mol)

distance (Å): energy (kJ/mol)
1.98: -11.5
2.18: -50.6
2.38: -59.2
2.58: -54.7
2.78: -45.9
3.08: -32.3
3.38: -21.9
3.88: -11.5
4.38: -6.4
5.38: -2.1
6.38: -0.6
8.38: -0.1